Isomers of C13H17NO3, calculated (isolated molecules, 298.15 K, from a machine-learned potential, ±3 kJ/mol)

isomer	enthalpy above the lowest of these (kJ/mol)
COC(=O)CC(=O)Nc1cccc(C(C)C)c1	52.6
CC(=O)Oc1cccc(NC(=O)CC(C)C)c1	52.3
CC(=O)OCC(=O)Nc1cccc(C(C)C)c1	50.1
COC(=O)c1cccc(NC(=O)CC(C)C)c1	48.8
CC(C)(C)c1cccc(NC(=O)CC(=O)O)c1	8.3
CC(C)(C)CC(=O)Nc1cccc(C(=O)O)c1	0.0